**Bond dissociation enthalpies of [SiH3]CC=CC1CO1, computed (gas phase, 298.15 K, ±1.8 kJ/mol)**

bond: radicals formed | bond dissociation enthalpy (kJ/mol)
C-Si: [SiH3] + [CH2]C=CC1CO1 | 299.6
C-H: [SiH3][CH]C=CC1CO1 + hydrogen atom ([H]) | 358.0
C-H: [SiH3]CC=C[C]1CO1 + hydrogen atom ([H]) | 388.0
Si-H: [SiH2]CC=CC1CO1 + hydrogen atom ([H]) | 388.6
C-C: [CH2][SiH3] + [CH]=CC1CO1 | 420.5
C-H: [SiH3]CC=CC1[CH]O1 + hydrogen atom ([H]) | 433.1
C-H: [SiH3]C[C]=CC1CO1 + hydrogen atom ([H]) | 453.7
C-C: [CH]=CC[SiH3] + [CH]1CO1 | 453.9
C-H: [SiH3]CC=[C]C1CO1 + hydrogen atom ([H]) | 459.8